# Calculated geometry (gas phase, Å, at the energy minimum)

## N[C@](O)(Cc1ccc([N+](=O)[O-])cc1)C1CC1, C11H14N2O3

Rotational constants (GHz): 1.797, 0.217, 0.209

30
N[C@](O)(Cc1ccc([N+](=O)[O-])cc1)C1CC1
C -2.0234 -0.6550 -0.4897
C 1.0278 2.3740 1.3086
C -0.8002 -0.8099 0.1653
H 0.0315 -3.8723 -1.0811
O -1.5547 -4.8161 -2.5943
C -0.5265 -2.9667 -0.9039
C 2.3517 3.0812 1.2233
O 1.8564 0.4355 0.1028
H 0.8918 -2.0964 0.4417
H -1.1080 0.8635 1.4538
H 1.8410 2.6621 3.3518
C 2.0360 2.1957 2.3988
C -0.2795 0.2700 1.0695
H -2.6003 0.2453 -0.3286
H 0.6530 2.5269 -1.1893
C -1.7455 -2.7765 -1.5373
H 3.0904 2.7148 0.5257
H 2.3591 4.1498 1.3712
O -3.3218 -3.6281 -2.9879
H 2.3859 0.9090 -0.5429
N 0.0891 1.7801 -0.8059
H 0.2473 -0.1692 1.9164
C 0.6963 1.2278 0.3766
H -3.4509 -1.5301 -1.8574
H 0.1723 2.9964 1.5317
C -2.5071 -1.6353 -1.3465
N -2.2454 -3.8191 -2.4406
H 2.5492 1.2467 2.4343
C -0.0604 -1.9748 -0.0536
H -0.0550 1.0707 -1.5125

## NN[C@]1(N)CNC[C@H]1Br, C4H11BrN4

Rotational constants (GHz): 1.599, 0.871, 0.646

20
NN[C@]1(N)CNC[C@H]1Br
H 1.1231 0.2510 1.6047
C -0.4323 -1.1544 0.3344
Br -0.2588 2.8640 -0.6235
H 1.1105 0.6400 -2.0161
H 1.5151 -2.0692 -1.7333
C -0.8255 1.0368 -0.3079
C -1.5330 0.8509 1.0302
N -1.1956 -0.5316 1.4252
N 1.4147 0.3760 0.6430
H 1.6835 1.3455 0.5222
N 0.7930 -0.2316 -1.6087
H -1.4667 0.7931 -1.1505
H 0.2435 -1.9145 0.7232
H 2.4288 -1.0622 -0.8121
H -1.1487 1.5588 1.7653
N 1.8959 -1.1350 -1.6755
H -1.0531 -1.5936 -0.4517
H -2.6059 1.0150 0.9336
C 0.3287 0.0278 -0.2608
H -2.0172 -1.0668 1.6580